Computed deprotonation enthalpies (isolated molecules, 298.15 K, ±2 kJ/mol)

**CC(=O)NCCCCF**

| ion formed | atom | deprotonation enthalpy (kJ/mol) |
| --- | --- | --- |
| CC(=O)[N-]CCCCF | N | 1486.7 |
| [CH2-]C(=O)NCCCCF | C | 1555.5 |

**CC(=O)NCCCCN(C)C**

| ion formed | atom | deprotonation enthalpy (kJ/mol) |
| --- | --- | --- |
| CC(=O)[N-]CCCCN(C)C | N | 1504.9 |
| [CH2-]C(=O)NCCCCN(C)C | C | 1580.4 |